Electron affinities of radicals, calculated (isolated molecules, 298.15 K, machine-learned potential, ±3 kJ/mol)

| radical | anion | electron affinity (kJ/mol) |
| --- | --- | --- |
| [CH2]S(=O)(=O)c1cccc(C(=O)OCC(F)(F)F)c1 | [CH2-]S(=O)(=O)c1cccc(C(=O)OCC(F)(F)F)c1 | 255.2 |
| CN=C([CH]C#N)CC(C)(C)C | CN=C([CH-]C#N)CC(C)(C)C | 239.2 |
| CC(C)COC(=O)[C](N)c1ccccc1 | CC(C)COC(=O)[C-](N)c1ccccc1 | 141.4 |
| CC(C)COC(=O)C([NH])c1ccccc1 | CC(C)COC(=O)C([NH-])c1ccccc1 | 149.1 |
| COC(=O)[C]1CCC1c1ccc([N+](=O)[O-])cc1 | COC(=O)[C-]1CCC1c1ccc([N+](=O)[O-])cc1 | 203.0 |